Effects of one substituent, calculated (isolated molecules, 298.15 K, ±0.03 eV)

Bond dissociation enthalpy:

substituent      molecule                       product                                 bond dissociation enthalpy (eV)
methyl           CCN(C=O)COC(F)(F)F             CCN([CH]OC(F)(F)F)C=O + [H]             4.194
cyclobutyl       O=CN(COC(F)(F)F)CC1CCC1        O=CN([CH]OC(F)(F)F)CC1CCC1 + [H]        4.207
H                CN(C=O)COC(F)(F)F              CN([CH]OC(F)(F)F)C=O + [H]              4.220
hydroxy          O=CN(CO)COC(F)(F)F             O=CN([CH]OC(F)(F)F)CO + [H]             4.231
bromo            O=CN(CBr)COC(F)(F)F            O=CN([CH]OC(F)(F)F)CBr + [H]            4.255
methoxycarbonyl  COC(=O)CN(C=O)COC(F)(F)F       COC(=O)CN([CH]OC(F)(F)F)C=O + [H]       4.275
nitro            O=CN(COC(F)(F)F)C[N+](=O)[O-]  O=CN([CH]OC(F)(F)F)C[N+](=O)[O-] + [H]  4.278

Proton affinity:

substituent      molecule                   product                         proton affinity (eV)
nitro            CSC(N)C(=O)OC[N+](=O)[O-]  CSC([NH3+])C(=O)OC[N+](=O)[O-]  9.161
trifluoromethyl  CSC(N)C(=O)OCC(F)(F)F      CSC([NH3+])C(=O)OCC(F)(F)F      9.177
cyano            CSC(N)C(=O)OCC#N           CSC([NH3+])C(=O)OCC#N           9.208
fluoro           CSC(N)C(=O)OCF             CSC([NH3+])C(=O)OCF             9.230
chloro           CSC(N)C(=O)OCCl            CSC([NH3+])C(=O)OCCl            9.230
hydroxy          CSC(N)C(=O)OCO             CSC([NH3+])C(=O)OCO             9.296
carboxy          CSC(N)C(=O)OCC(=O)O        CSC([NH3+])C(=O)OCC(=O)O        9.404
methyl           CCOC(=O)C(N)SC             CCOC(=O)C([NH3+])SC             9.422
isopropyl        CSC(N)C(=O)OCC(C)C         CSC([NH3+])C(=O)OCC(C)C         9.426
vinyl            C=CCOC(=O)C(N)SC           C=CCOC(=O)C([NH3+])SC           9.442
phenyl           CSC(N)C(=O)OCc1ccccc1      CSC([NH3+])C(=O)OCc1ccccc1      9.576
aminomethyl      CSC(N)C(=O)OCCN            CSC([NH3+])C(=O)OCCN            9.633

substituent     molecule                     product                          proton affinity (eV)
cyano           CC(C)COc1cccc(C#N)c1         CC(C)C[OH+]c1cccc(C#N)c1         7.995
methylsulfonyl  CC(C)COc1cccc(S(C)(=O)=O)c1  CC(C)C[OH+]c1cccc(S(C)(=O)=O)c1  8.114
carboxy         CC(C)COc1cccc(C(=O)O)c1      CC(C)C[OH+]c1cccc(C(=O)O)c1      8.276
acetyl          CC(=O)c1cccc(OCC(C)C)c1      CC(=O)c1cccc([OH+]CC(C)C)c1      8.331
mercapto        CC(C)COc1cccc(S)c1           CC(C)C[OH+]c1cccc(S)c1           8.348
carbamoyl       CC(C)COc1cccc(C(N)=O)c1      CC(C)C[OH+]c1cccc(C(N)=O)c1      8.358
hydroxy         CC(C)COc1cccc(O)c1           CC(C)C[OH+]c1cccc(O)c1           8.427
cyclopropyl     CC(C)COc1cccc(C2CC2)c1       CC(C)C[OH+]c1cccc(C2CC2)c1       8.463
phenyl          CC(C)COc1cccc(-c2ccccc2)c1   CC(C)C[OH+]c1cccc(-c2ccccc2)c1   8.479
isopropyl       CC(C)COc1cccc(C(C)C)c1       CC(C)C[OH+]c1cccc(C(C)C)c1       8.513
aminomethyl     CC(C)COc1cccc(CN)c1          CC(C)C[OH+]c1cccc(CN)c1          8.587
dimethylamino   CC(C)COc1cccc(N(C)C)c1       CC(C)C[OH+]c1cccc(N(C)C)c1       8.661